Computed positions (pm) and forces (nN, ±0.014), distorted molecules. Atoms in the order of the SMILES, hydrogens last

N#CCCOC(=O)/C=C/C(F)F

Energy above the relaxed shape: 431 zJ

atom x y z Fx Fy Fz
N1 30.3 -351.6 204.5 -6.883 5.440 -1.155
C2 -63.5 -276.9 185.0 12.696 -10.032 2.289
C3 -164.5 -194.4 150.7 -5.709 8.024 2.847
C4 -183.5 -163.1 7.0 1.040 0.935 -2.569
O5 -66.1 -101.8 -49.5 0.056 2.420 1.793
C6 -47.9 38.7 -9.2 14.602 -15.001 -14.382
O7 -120.5 98.7 43.7 -14.303 11.958 11.440
C8 79.2 78.3 -79.0 6.446 0.337 -2.664
C9 127.4 206.9 -76.8 -13.718 -4.531 7.004
C10 244.5 258.3 -121.2 7.717 0.689 -1.894
F11 220.9 366.2 -195.4 0.259 1.153 -2.166
F12 315.4 159.9 -191.8 -0.663 1.951 0.105
H13 -152.7 -92.2 212.8 -0.369 -3.332 -2.137
H14 -258.8 -234.7 186.8 -0.337 -0.186 0.270
H15 -267.2 -93.7 -10.2 0.089 -0.875 0.452
H16 -194.8 -256.7 -48.4 -0.312 0.509 -0.117
H17 155.1 4.8 -137.3 -4.060 1.937 2.683
H18 52.0 273.3 -14.8 3.116 -1.080 -2.230
H19 311.1 292.1 -42.5 0.330 -0.312 0.437

C/N=C\c1ccc(C#N)cc1

Energy above the relaxed shape: 71 zJ

atom x y z Fx Fy Fz
C1 -78.1 -274.3 110.0 1.899 1.539 1.086
N2 34.5 -285.3 21.4 -0.295 -3.165 0.527
C3 86.6 -189.3 -39.4 -0.426 1.028 1.050
C4 51.1 -49.1 -29.1 -0.665 4.202 -3.250
C5 23.6 21.0 85.6 -0.329 0.031 2.601
C6 -8.8 158.0 91.7 0.689 -1.256 -5.403
C7 -13.2 228.0 -32.4 -0.086 -1.314 2.064
C8 -47.5 367.8 -29.1 0.380 0.681 -0.792
N9 -68.0 482.4 -31.7 -0.007 -1.106 0.186
C10 16.6 158.9 -153.5 -1.084 5.103 0.850
C11 46.9 29.3 -150.7 1.944 -6.338 -1.234
H12 -132.9 -183.9 96.1 -1.021 1.136 -0.143
H13 -42.3 -275.2 213.6 0.053 -0.028 -0.216
H14 -141.3 -357.5 100.0 -1.205 -1.833 -0.548
H15 167.9 -211.2 -103.5 1.264 -0.399 -1.266
H16 28.2 -33.3 179.1 0.006 0.102 0.169
H17 -30.4 207.4 180.9 -0.382 0.925 2.041
H18 16.9 220.6 -243.6 -0.036 -0.805 0.163
H19 73.7 -26.2 -246.8 -0.704 1.503 2.118